# Enthalpies of homolysis, computed (gas phase, 298.15 K, from a machine-learned potential, ±2 kJ/mol)

## O=CN1CC1c1ccc([N+](=O)[O-])cc1

bond: radicals formed | enthalpy of homolysis (kJ/mol)
C-N: [CH]=O (formyl radical) + O=[N+]([O-])c1ccc(C2C[N]2)cc1 | 353.2
C-C: O=CN1[CH]C1 + O=[N+]([O-])c1cc[c]cc1 | 465.4
C-H: O=[C]N1CC1c1ccc([N+](=O)[O-])cc1 + [H] (hydrogen atom) | 396.4
C-H: O=CN1[CH]C1c1ccc([N+](=O)[O-])cc1 + [H] (hydrogen atom) | 445.6
C-H: O=CN1C[C]1c1ccc([N+](=O)[O-])cc1 + [H] (hydrogen atom) | 405.1
C-H: O=CN1CC1c1[c]cc([N+](=O)[O-])cc1 + [H] (hydrogen atom) | 479.7
C-H: O=CN1CC1c1c[c]c([N+](=O)[O-])cc1 + [H] (hydrogen atom) | 483.5
C-N: O=CN1CC1c1cc[c]cc1 + O=[N+][O-] | 307.7

## COc1ccc(CC(O)OC)cc1

C-O: [CH3] (methyl radical) + COC(O)Cc1ccc([O])cc1 | 269.9
C-O: C[O] (methoxy radical) + COC(O)Cc1cc[c]cc1 | 426.2
C-C: COc1cc[c]cc1 + [CH2]C(O)OC | 443.4
C-C: [CH2]c1ccc(OC)cc1 + CO[CH]O | 326.3
C-O: CO[CH]Cc1ccc(OC)cc1 + [OH] (hydroxyl radical) | 420.6
C-O: COc1ccc(C[CH]O)cc1 + C[O] (methoxy radical) | 380.8
C-O: COc1ccc(CC([O])O)cc1 + [CH3] (methyl radical) | 354.5
C-H: [CH2]Oc1ccc(CC(O)OC)cc1 + [H] (hydrogen atom) | 408.3
C-H: COc1[c]cc(CC(O)OC)cc1 + [H] (hydrogen atom) | 470.6
C-H: COc1c[c]c(CC(O)OC)cc1 + [H] (hydrogen atom) | 471.3
C-H: COc1ccc([CH]C(O)OC)cc1 + [H] (hydrogen atom) | 376.3
C-H: CO[C](O)Cc1ccc(OC)cc1 + [H] (hydrogen atom) | 409.2
O-H: COc1ccc(CC([O])OC)cc1 + [H] (hydrogen atom) | 447.3
C-H: [CH2]OC(O)Cc1ccc(OC)cc1 + [H] (hydrogen atom) | 405.9

## CP(C)C1C=CCCC1

C-P: [CH3] (methyl radical) + C[P]C1C=CCCC1 | 310.2
C-P: C[P]C + [CH]1C=CCCC1 | 236.1
C-H: [CH2]P(C)C1C=CCCC1 + [H] (hydrogen atom) | 407.1
C-H: CP(C)[C]1C=CCCC1 + [H] (hydrogen atom) | 340.6
C-H: CP(C)C1[C]=CCCC1 + [H] (hydrogen atom) | 454.9
C-H: CP(C)C1C=[C]CCC1 + [H] (hydrogen atom) | 456.9
C-H: CP(C)C1C=C[CH]CC1 + [H] (hydrogen atom) | 348.7
C-H: CP(C)C1C=CC[CH]C1 + [H] (hydrogen atom) | 415.2
C-H: CP(C)C1[CH]CCC=C1 + [H] (hydrogen atom) | 405.9

## CC(=O)NCNC(=O)COC(C)=O

C-C: [CH3] (methyl radical) + CC(=O)OCC(=O)NCN[C]=O | 384.2
C-N: C[C]=O (acetyl radical) + CC(=O)OCC(=O)NC[NH] | 428.7
C-N: CC([NH])=O + [CH2]NC(=O)COC(C)=O | 400.6
C-N: [CH2]NC(C)=O + CC(=O)OCC([NH])=O | 408.4
C-N: CC(=O)NC[NH] + CC(=O)OC[C]=O | 431.0
C-C: CC(=O)NCN[C]=O + [CH2]OC(C)=O | 375.4
C-O: [CH2]C(=O)NCNC(C)=O + CC([O])=O | 361.5
C-O: CC(=O)NCNC(=O)C[O] + C[C]=O (acetyl radical) | 423.8
C-C: CC(=O)NCNC(=O)CO[C]=O + [CH3] (methyl radical) | 408.9
C-H: [CH2]C(=O)NCNC(=O)COC(C)=O + [H] (hydrogen atom) | 414.6
N-H: CC(=O)[N]CNC(=O)COC(C)=O + [H] (hydrogen atom) | 461.7
C-H: CC(=O)N[CH]NC(=O)COC(C)=O + [H] (hydrogen atom) | 393.1
N-H: CC(=O)NC[N]C(=O)COC(C)=O + [H] (hydrogen atom) | 464.8
C-H: CC(=O)NCNC(=O)[CH]OC(C)=O + [H] (hydrogen atom) | 397.0
C-H: [CH2]C(=O)OCC(=O)NCNC(C)=O + [H] (hydrogen atom) | 423.2

## N#Cn1cc2ncc3c(c2c1C(=O)c1ccncc1)NCCCC3

C-N: [C]#N + O=C(C1=c2c3c(cnc2=C[N]1)CCCCN3)c1ccncc1 | 334.0
C-C: N#Cn1[c]c2c3c(cnc2c1)CCCCN3 + O=[C]c1ccncc1 | 428.5
C-C: N#Cn1cc2ncc3c(c2c1[C]=O)NCCCC3 + [c]1ccncc1 | 391.5
C-H: N#Cn1[c]c2ncc3c(c2c1C(=O)c1ccncc1)NCCCC3 + [H] (hydrogen atom) | 510.1
C-H: N#Cn1cc2n[c]c3c(c2c1C(=O)c1ccncc1)NCCCC3 + [H] (hydrogen atom) | 446.0
C-H: N#Cn1cc2ncc3c(c2c1C(=O)c1[c]cncc1)NCCCC3 + [H] (hydrogen atom) | 473.3
C-H: N#Cn1cc2ncc3c(c2c1C(=O)c1c[c]ncc1)NCCCC3 + [H] (hydrogen atom) | 450.1
N-H: N#Cn1cc2ncc3c(c2c1C(=O)c1ccncc1)[N]CCCC3 + [H] (hydrogen atom) | 382.3
C-H: N#Cn1cc2ncc3c(c2c1C(=O)c1ccncc1)N[CH]CCC3 + [H] (hydrogen atom) | 368.0
C-H: N#Cn1cc2ncc3c(c2c1C(=O)c1ccncc1)NC[CH]CC3 + [H] (hydrogen atom) | 413.9
C-H: N#Cn1cc2ncc3c(c2c1C(=O)c1ccncc1)NCC[CH]C3 + [H] (hydrogen atom) | 409.9
C-H: N#Cn1cc2ncc3c(c2c1C(=O)c1ccncc1)NCCC[CH]3 + [H] (hydrogen atom) | 345.0

## O=CCS(=O)(=O)NCS

C-C: [CH]=O (formyl radical) + [CH2]S(=O)(=O)NCS | 347.8
C-S: [CH2]C=O + O=[S](=O)NCS | 276.1
N-S: O=CC[S](=O)=O + [NH]CS | 317.0
C-N: [NH]S(=O)(=O)CC=O + [CH2]S | 351.2
C-S: [CH2]NS(=O)(=O)CC=O + [SH] (sulfanyl radical) | 294.4
C-H: O=[C]CS(=O)(=O)NCS + [H] (hydrogen atom) | 377.2
C-H: O=C[CH]S(=O)(=O)NCS + [H] (hydrogen atom) | 397.7
N-H: O=CCS(=O)(=O)[N]CS + [H] (hydrogen atom) | 424.2
C-H: O=CCS(=O)(=O)N[CH]S + [H] (hydrogen atom) | 384.9
S-H: O=CCS(=O)(=O)NC[S] + [H] (hydrogen atom) | 365.5